A relaxed molecule, computed positions (Å). Atoms in the order of the SMILES, hydrogens last

**CC#C/C=C\OCB(O)O**

Bonds of each atom but hydrogen, with their lengths:
C1: C2 1.459, H11 1.088, H12 1.089, H13 1.089
C2: C1 1.459, C3 1.209
C3: C2 1.209, C4 1.421
C4: C3 1.421, C5 1.340, H14 1.081
C5: C4 1.340, O6 1.350, H15 1.083
O6: C5 1.350, C7 1.432
C7: O6 1.432, B8 1.582, H16 1.094, H17 1.094
B8: C7 1.582, O9 1.355, O10 1.359
O9: B8 1.355, H18 0.963
O10: B8 1.359, H19 0.960

Angles: C1–C2–C3 180°, C2–C3–C4 180°, C3–C4–C5 123°, C4–C5–O6 122°, C5–O6–C7 116°, O6–C7–B8 107°, C7–B8–O9 121°, C7–B8–O10 118°, O9–B8–O10 121°

C4=C5 Z: C3 and O6 on the same side

19
CC#C/C=C\OCB(O)O
C 3.835 0.734 -0.102
C 2.724 0.066 0.567
C 1.803 -0.488 1.121
C 0.727 -1.141 1.781
C -0.547 -1.059 1.373
O -0.900 -0.337 0.288
C -2.295 -0.332 -0.035
B -2.457 0.530 -1.352
O -1.374 1.075 -1.958
O -3.704 0.705 -1.863
H 4.693 0.810 0.562
H 3.552 1.740 -0.408
H 4.140 0.183 -0.990
H 0.935 -1.740 2.656
H -1.349 -1.568 1.893
H -2.872 0.091 0.792
H -2.649 -1.355 -0.192
H -0.574 0.856 -1.468
H -3.693 1.232 -2.665